**Conformers, calculated (isolated molecules, atoms numbered as in the SMILES, hydrogens last, machine-learned potential, ±0.1 kcal/mol)**

**c1ccc(CS[C@H]2CC[C@@H]3NCC[C@@H]3C2)cc1**

| conformer | shape | relative energy (kcal/mol) |
| --- | --- | --- |
| 1 | C3-C4-C5-S6 66°; C4-C5-S6-C7 55°; C5-S6-C7-C8 69°; S6 on C7 equatorial; N11 on C10 equatorial; C13 on C14 axial | 0.00 |
| 2 | C3-C4-C5-S6 112°; C4-C5-S6-C7 -55°; C5-S6-C7-C8 170°; S6 on C7 equatorial; N11 on C10 equatorial; C13 on C14 axial | 0.18 |
| 3 | C3-C4-C5-S6 62°; C4-C5-S6-C7 53°; C5-S6-C7-C8 68°; S6 on C7 equatorial; N11 on C10 equatorial; C13 on C14 axial | 0.30 |
| 4 | C3-C4-C5-S6 68°; C4-C5-S6-C7 59°; C5-S6-C7-C8 146°; S6 on C7 equatorial; N11 on C10 equatorial; C13 on C14 axial | 1.16 |
| 5 | C3-C4-C5-S6 -68°; C4-C5-S6-C7 -60°; C5-S6-C7-C8 90°; S6 on C7 equatorial; N11 on C10 equatorial; C13 on C14 axial | 1.28 |

**c1ccc(CS[C@H]2CC[C@H]3OCNC[C@@H]32)cc1**

| conformer | shape | relative energy (kcal/mol) |
| --- | --- | --- |
| 1 | C3-C4-C5-S6 66°; C4-C5-S6-C7 58°; C5-S6-C7-C8 66°; C9 on C10 equatorial; C7 on C15 equatorial | 0.00 |
| 2 | C3-C4-C5-S6 -64°; C4-C5-S6-C7 -57°; C5-S6-C7-C8 85°; C9 on C10 equatorial; C7 on C15 equatorial | 0.52 |
| 3 | C3-C4-C5-S6 -61°; C4-C5-S6-C7 -58°; C5-S6-C7-C8 160°; C9 on C10 equatorial; C7 on C15 equatorial | 0.56 |
| 4 | C3-C4-C5-S6 -110°; C4-C5-S6-C7 61°; C5-S6-C7-C8 126°; C9 on C10 equatorial; C7 on C15 equatorial | 0.83 |
| 5 | C3-C4-C5-S6 -117°; C4-C5-S6-C7 65°; C5-S6-C7-C8 -76°; C9 on C10 equatorial; C7 on C15 equatorial | 1.00 |

**c1ccc(CS[C@H]2CC[C@@H]3OCNC[C@H]32)cc1**

| conformer | shape | relative energy (kcal/mol) |
| --- | --- | --- |
| 1 | C3-C4-C5-S6 -64°; C4-C5-S6-C7 -55°; C5-S6-C7-C8 163°; C9 on C10 equatorial; C7 on C15 equatorial | 0.00 |
| 2 | C3-C4-C5-S6 -112°; C4-C5-S6-C7 61°; C5-S6-C7-C8 70°; C9 on C10 equatorial; C7 on C15 equatorial | 0.08 |
| 3 | C3-C4-C5-S6 -108°; C4-C5-S6-C7 67°; C5-S6-C7-C8 138°; C9 on C10 equatorial; C7 on C15 equatorial | 0.54 |
| 4 | C3-C4-C5-S6 -96°; C4-C5-S6-C7 179°; C5-S6-C7-C8 160°; C9 on C10 equatorial; C7 on C15 equatorial | 1.42 |
| 5 | C3-C4-C5-S6 -85°; C4-C5-S6-C7 179°; C5-S6-C7-C8 69°; C9 on C10 equatorial; C7 on C15 equatorial | 1.64 |

**c1ccc(CS[C@H]2CCC[C@H]3CCCC[C@@H]32)cc1**

| conformer | shape | relative energy (kcal/mol) |
| --- | --- | --- |
| 1 | C3-C4-C5-S6 123°; C4-C5-S6-C7 -63°; C5-S6-C7-C8 -52°; S6 on C7 equatorial; C12 on C11 equatorial; C15 on C16 equatorial; C10 on C11 equatorial; C7 on C16 equatorial | 0.00 |
| 2 | C3-C4-C5-S6 62°; C4-C5-S6-C7 55°; C5-S6-C7-C8 69° | 5.82 |
| 3 | C3-C4-C5-S6 122°; C4-C5-S6-C7 -64°; C5-S6-C7-C8 -52° | 6.07 |
| 4 | C3-C4-C5-S6 -89°; C4-C5-S6-C7 178°; C5-S6-C7-C8 74° | 6.64 |

**c1ccc(CS[C@H]2CCC[C@@H]3CCCC[C@H]32)cc1**

| conformer | shape | relative energy (kcal/mol) |
| --- | --- | --- |
| 1 | C3-C4-C5-S6 61°; C4-C5-S6-C7 63°; C5-S6-C7-C8 87° | 0.00 |
| 2 | C3-C4-C5-S6 53°; C4-C5-S6-C7 57°; C5-S6-C7-C8 55° | 0.95 |
| 3 | C3-C4-C5-S6 118°; C4-C5-S6-C7 -54°; C5-S6-C7-C8 167° | 1.23 |
| 4 | C3-C4-C5-S6 84°; C4-C5-S6-C7 -179°; C5-S6-C7-C8 81° | 2.21 |

**c1ccc(CS[C@H]2CCC[C@@H]3CCCC[C@@H]32)cc1**

| conformer | shape | relative energy (kcal/mol) |
| --- | --- | --- |
| 1 | C3-C4-C5-S6 -106°; C4-C5-S6-C7 61°; C5-S6-C7-C8 144°; S6 on C7 axial; C12 on C11 equatorial; C15 on C16 axial; C10 on C11 axial; C7 on C16 equatorial | 0.00 |
| 2 | C3-C4-C5-S6 -66°; C4-C5-S6-C7 -55°; C5-S6-C7-C8 168°; S6 on C7 axial; C12 on C11 equatorial; C15 on C16 axial; C10 on C11 axial; C7 on C16 equatorial | 0.04 |
| 3 | C3-C4-C5-S6 -115°; C4-C5-S6-C7 59°; C5-S6-C7-C8 71°; S6 on C7 axial; C12 on C11 equatorial; C15 on C16 axial; C10 on C11 axial; C7 on C16 equatorial | 0.46 |
| 4 | C3-C4-C5-S6 131°; C4-C5-S6-C7 -75°; C5-S6-C7-C8 74°; S6 on C7 axial; C12 on C11 equatorial; C15 on C16 axial; C10 on C11 axial; C7 on C16 equatorial | 1.49 |
| 5 | C3-C4-C5-S6 -118°; C4-C5-S6-C7 57°; C5-S6-C7-C8 63° | 5.18 |